## Geometry and vibrations (computed, gas phase, Å, at the energy minimum)

### CCC(=O)/C=C\[C@@H](O)CC(C)=O, C9H14O3

Vibrational wavenumbers, cm⁻¹: 30, 48, 56, 69, 118, 125, 148, 162, 210, 221, 280, 321, 336, 366, 402, 445, 489, 562, 582, 589, 616, 710, 736, 822, 826, 859, 871, 965, 989, 1007, 1012, 1059, 1064, 1093, 1095, 1118, 1154, 1197, 1217, 1242, 1283, 1286, 1344, 1369, 1380, 1399, 1417, 1423, 1436, 1462, 1468, 1473, 1485, 1501, 1508, 1672, 1742, 1760, 3027, 3034, 3045, 3052, 3056, 3062, 3104, 3117, 3134, 3137, 3159, 3166, 3179, 3770
Zero-point energy: 572 kJ/mol
Entropy at 298.15 K (vibrations below 60 cm^-1 counted as 60): 492.1 J/(mol K)
Rotational constants (GHz): 1.505, 0.468, 0.389

26
C9H14O3
O 0.9049 0.9395 0.2677
H 2.7596 3.0834 2.8789
C -1.3243 -0.7804 -1.0212
C -2.2639 0.4358 -3.0718
O -0.2569 -2.9607 -1.0151
H 0.9340 1.4235 3.3075
H -1.8100 1.4015 -2.8459
H 0.3399 -1.0048 2.8592
C -1.3790 -0.6498 -2.5260
H -0.4965 -2.6354 1.3373
H 0.7742 -1.1634 -0.9250
O -0.7382 -1.3786 -3.2583
C -0.1010 -1.7066 0.9416
H 1.5083 3.2332 1.6401
H -2.2607 -1.2424 -0.6934
H -1.2753 0.2159 -0.5815
H -3.2379 0.4153 -2.5838
C 0.3637 -0.7870 1.7988
H -0.2572 -2.8965 -1.9770
C 1.6652 1.2657 2.5092
C 0.9653 0.5068 1.4053
H 3.0083 2.4068 1.2655
C -0.1426 -1.6251 -0.5518
H -2.3737 0.3263 -4.1459
C 2.2727 2.5758 2.0486
H 2.4212 0.6015 2.9370

### O[C@@H](c1ccccn1)[C@@H]1CCc2cccnc2CC1, C16H18N2O

Vibrational wavenumbers, cm⁻¹: 35, 38, 47, 80, 116, 163, 167, 211, 227, 246, 290, 324, 330, 366, 406, 415, 423, 443, 498, 510, 520, 531, 591, 602, 629, 668, 696, 720, 762, 777, 790, 806, 816, 823, 855, 900, 909, 931, 942, 962, 976, 984, 993, 1014, 1016, 1040, 1050, 1067, 1082, 1095, 1105, 1117, 1135, 1152, 1166, 1168, 1191, 1197, 1238, 1252, 1262, 1268, 1276, 1293, 1304, 1309, 1319, 1323, 1344, 1359, 1376, 1377, 1400, 1415, 1450, 1475, 1478, 1484, 1489, 1494, 1497, 1502, 1514, 1620, 1622, 1638, 1645, 2985, 2996, 3016, 3017, 3025, 3035, 3075, 3083, 3085, 3110, 3170, 3174, 3181, 3187, 3201, 3207, 3216, 3670
Zero-point energy: 823 kJ/mol
Entropy at 298.15 K (vibrations below 60 cm^-1 counted as 60): 521.0 J/(mol K)
Rotational constants (GHz): 0.976, 0.185, 0.176

37
C16H18N2O
C -0.0672 3.3317 -1.1958
H -0.7285 3.5085 -0.3589
C -0.6502 -3.3232 2.5961
H 1.2681 2.3694 1.0288
H -2.1653 -0.6813 -0.1820
H 2.3760 2.6064 -4.0121
C -0.8535 -0.8235 2.3790
H 0.5354 4.2293 -4.3996
H 0.8255 -0.9354 -0.7220
H -0.1831 0.2120 -1.5782
C -0.8688 -2.2085 1.7973
C -1.0781 -2.4198 0.4260
N -1.0740 -3.6359 -0.1297
H 2.7722 1.0761 -0.7605
C 0.9901 2.4296 -1.0751
C 1.2257 1.6505 0.2018
H -0.7773 -0.9125 3.4635
H -1.5380 -1.6914 -1.4802
H -0.4691 -5.4742 2.6214
C 1.6635 2.8318 -3.2299
C -0.0844 -0.3376 -0.6394
H -1.8042 -0.3212 2.1742
C -1.2981 -1.2649 -0.5085
C 0.2977 0.0519 1.8717
C -0.6402 -4.5897 2.0255
C -0.8568 -4.6911 0.6608
H -1.0542 4.6995 -2.5226
H -0.4882 -3.1980 3.6594
H 1.2230 -0.5270 1.8585
H -0.8471 1.2692 0.5445
N 1.8422 2.1893 -2.0700
H 0.4471 0.8676 2.5845
O 2.4542 0.9665 0.1481
C -0.2454 3.9935 -2.3989
C 0.0737 0.6726 0.4942
H -0.8593 -5.6570 0.1722
C 0.6367 3.7366 -3.4443

### BrCOCC1CCC1, C6H11BrO

Vibrational wavenumbers, cm⁻¹: 24, 79, 110, 139, 222, 298, 314, 389, 556, 593, 668, 769, 779, 899, 906, 921, 940, 973, 977, 999, 1121, 1126, 1154, 1183, 1208, 1252, 1255, 1262, 1272, 1276, 1288, 1315, 1321, 1394, 1424, 1485, 1492, 1501, 1512, 1522, 2999, 3056, 3061, 3066, 3069, 3073, 3075, 3118, 3129, 3140, 3190
Zero-point energy: 430 kJ/mol
Entropy at 298.15 K (vibrations below 60 cm^-1 counted as 60): 397.3 J/(mol K)
Rotational constants (GHz): 4.350, 0.494, 0.476

19
C6H11BrO
H -0.7093 -1.4703 -0.7538
H 1.7918 -1.5196 2.5644
C -1.4803 0.9104 0.1391
C -0.1958 0.6447 -0.6775
H -1.7796 1.9449 0.2933
Br 3.5024 -1.7544 0.7708
H -1.4338 0.3968 1.0980
H -3.0366 -0.5880 -0.5422
C 1.1100 0.4302 0.0382
H -0.0510 1.4338 -1.4178
C -0.9098 -0.5645 -1.3227
O 0.9427 -0.6063 1.0038
H 1.8945 0.1354 -0.6640
C -2.2531 0.0730 -0.9040
H -2.6552 0.7031 -1.6960
H 1.4302 1.3435 0.5526
C 2.0479 -0.8357 1.7661
H 2.5198 0.0748 2.1313
H -0.7348 -0.7519 -2.3796

### CC(=O)[C@@H](O)C(F)(F)F, C4H5F3O2

Vibrational wavenumbers, cm⁻¹: 53, 83, 143, 179, 235, 284, 358, 371, 441, 484, 520, 542, 594, 635, 721, 827, 900, 993, 1037, 1165, 1167, 1222, 1226, 1285, 1322, 1393, 1410, 1446, 1474, 1486, 1779, 3033, 3058, 3133, 3172, 3680
Zero-point energy: 250 kJ/mol
Entropy at 298.15 K (vibrations below 60 cm^-1 counted as 60): 390.0 J/(mol K)
Rotational constants (GHz): 2.411, 1.414, 1.106

14
C4H5F3O2
O -0.3743 -1.1816 1.7493
C 0.3164 0.7758 0.5447
H 1.0570 -1.2269 0.2791
F -0.3409 -0.9355 -1.7863
H 1.6486 0.8990 -1.1316
C -0.8734 -1.1551 -0.5739
F -1.1731 -2.4440 -0.4954
C 0.1037 -0.7461 0.5230
H 1.1952 2.4614 -0.3865
O 0.0506 1.3533 1.5741
C 0.8485 1.4725 -0.6680
H -0.4971 -0.3779 2.2773
F -2.0107 -0.4602 -0.5025
H 0.0496 1.5653 -1.4034

### CCc1coc(Cl)n1, C5H6ClNO

Vibrational wavenumbers, cm⁻¹: 70, 123, 186, 236, 284, 385, 431, 490, 645, 682, 722, 761, 798, 962, 970, 1014, 1083, 1102, 1122, 1190, 1275, 1286, 1350, 1370, 1416, 1488, 1506, 1516, 1562, 1648, 3046, 3050, 3093, 3125, 3135, 3303
Zero-point energy: 278 kJ/mol
Entropy at 298.15 K (vibrations below 60 cm^-1 counted as 60): 363.8 J/(mol K)
Rotational constants (GHz): 4.403, 0.972, 0.834

14
C5H6ClNO
C 0.7726 -0.0130 1.8852
C 0.8359 0.7647 0.5739
C -1.1311 0.7161 -1.0879
H 1.0204 -1.0590 1.7169
H -0.2278 0.0337 2.3132
C -0.8160 -1.2702 -1.7926
H 0.5594 1.8070 0.7344
H -1.6388 1.6605 -1.0515
H 1.8580 0.7573 0.1924
Cl -1.1417 -2.6374 -2.7325
N 0.1299 -1.1191 -0.9369
O -1.6365 -0.2209 -1.9610
H 1.4747 0.3957 2.6095
C -0.0590 0.1849 -0.4632